# Isomers (calculated, isolated molecules, 298.15 K)

## C7H13P (±0.4 kcal/mol)

isomer: enthalpy above the lowest of these (kcal/mol)
CC[C@@H]1C=C1P(C)C: 43.1
CP(C)[C@@H]1C=CCC1: 1.5
CP(C)C1=CCCC1: 0.0

## C12H14F3NOS (±0.3 kcal/mol)

CN(/C=C\[S@@](C)=O)Cc1ccc(C(F)(F)F)cc1: 3.6
CN(/C=C/[S@@](C)=O)Cc1ccc(C(F)(F)F)cc1: 0.0

## C8H11NOSi (±0.5 kcal/mol)

O/N=C(\[SiH3])Cc1ccccc1: 42.7
c1cc(C[SiH2][C@@H]2CO2)ccn1: 34.6
Nc1ccc(C(=O)C[SiH3])cc1: 0.0
O=C(C[SiH3])Cc1ccncc1: 9.6
[SiH3]C/N=C\Oc1ccccc1: 26.1

## C11H8F3N5 (±0.8 kcal/mol)

CCc1ncnn1C#Cc1ncc(C(F)(F)F)cn1: 19.9
FC(F)(F)c1nc(/N=C/c2ncc[nH]2)cc2c1NC2: 0.0

## C8H12S (±0.19 kcal/mol)

C=CCS/C=C\C(=C)C: 2.1
C=CCS/C=C/C(=C)C: 0.0

## C9H12O (±0.5 kcal/mol)

C#CC/C=C/C=C/COC: 78.9
C=C/C=C/C=C/C=C/CO: 47.0
CC(C)[C@@H]1C=CC=CC1=O: 15.6
O[C@H]1C=C[C@H](C2CC2)C=C1: 43.7
C#C[C@]1(C=C)C[C@@H](CO)C1: 77.0
C=CCC1=C[C@@H](C(C)=O)C1: 48.5
(2-furyl)cyclopentane, c1coc(C2CCCC2)c1: 14.4
C=C(C)C1=CCC[C@@H]1C=O: 24.4
C#CCC[C@@H](C=O)C1CC1: 66.6
Cc1cccc(CCO)c1: 0.0
COCCc1ccccc1: 12.8
C=C[C@@H]1CC[C@@H](C=C)C1=O: 28.4

## C8H10O5 (±0.6 kcal/mol)

C=C(CO/C=C/C(=O)O)OC(C)=O: 18.9
CC(=O)CC(=O)/C=C(\O)OC(C)=O: 0.0
C=C[C@@H](CC(=O)O)O/C=C/C(=O)O: 9.6
C=C[C@@H](OC(=O)CC=O)C(=O)OC: 20.4
O=C(C[C@H]1CO1)OC(=O)C[C@@H]1CO1: 53.3

## C17H29N3 (±0.3 kcal/mol)

c1c[nH]c(CCC[C@@]23CCCC[C@@H]2CCCCCN3)n1: 2.7
c1c[nH]c(CCC[C@@]23CCCC[C@H]2CCCCCN3)n1: 0.0